Bond lengths and angles of CC(C)CCCC(N)=O, computed (isolated molecules, atoms numbered as in the SMILES, hydrogens last)

bond,length (Å)
C1-C2,1.524
C2-C3,1.524
C2-C4,1.527
C4-C5,1.523
C5-C6,1.522
C6-C7,1.517
C7-N8,1.361
C7=O9,1.216

angle,value (degrees)
C1-C2-C3,110.2
C1-C2-C4,111.9
C3-C2-C4,110.0
C2-C4-C5,114.5
C4-C5-C6,112.1
C5-C6-C7,111.7
C6-C7-N8,115.4
C6-C7-O9,122.7
N8-C7-O9,121.9